## Computed isomers (gas phase, 298.15 K)

### C13H14O (±0.01 eV)

isomer: relative enthalpy (eV)
C#CC/C=C\OCCc1ccccc1: 0.000
C#CC/C=C/OCCc1ccccc1: 0.031

### C20H21N3 (±0.014 eV)

C(#C[C@@]12CCN[C@@H]1CC[C@H]1CC[C@H]12)c1ncnc2ccccc12: 0.000
C(#C[C@@]12CCN[C@@H]1CC[C@@H]1CC[C@@H]12)c1ncnc2ccccc12: 0.056
C(#C[C@@]12CCN[C@H]1CC[C@@H]1CC[C@H]12)c1ncnc2ccccc12: 0.268
C(#C[C@@]12CCN[C@@H]1CC[C@H]1CC[C@@H]12)c1ncnc2ccccc12: 0.301

### C14H18N6OS3 (±0.015 eV)

CN(C)[C@@H]1SCNC[C@@]1(CC(=O)c1ncns1)Sc1cncnc1: 0.000
CN(C)[C@@H]1SCNC[C@]1(CC(=O)c1ncns1)Sc1cncnc1: 0.162

### C18H16N6 (±0.015 eV)

C(=C\n1nnc2ccccc21)/c1cncc(CCn2ccnc2)c1: 0.000
C(=C/n1nnc2ccccc21)/c1cncc(CCn2ccnc2)c1: 0.200

### C6H12O2S (±0.018 eV)

CC(=O)OCC[C@@H](C)S: 0.000
CCCSCC(=O)OC: 0.343
CCCC(=O)SCOC: 0.825
COCCSC[C@@H]1CO1: 2.434

### C7H10F3NO3 (±0.03 eV)

CN(CC(F)(F)F)C(=O)CCC(=O)O: 0.000
CN(CCC(=O)O)C(=O)CC(F)(F)F: 0.062
O=[N+]([O-])[C@H]1CC[C@H](OC(F)(F)F)CC1: 3.077

### C5H9FO (±0.007 eV)

COC[C@@H]1C[C@H]1F: 0.000
COC[C@@H]1C[C@@H]1F: 0.034

### C7H9NO2S (±0.009 eV)

C=C/C=C(\C(N)=O)C(=O)SC: 0.000
C=C/C=C(/C(N)=O)C(=O)SC: 0.050